## Enthalpies of isomers (calculated, isolated molecules, 298.15 K)

### C7H13N (±0.18 kcal/mol)

{"isomer": "C/C=C/C=C/N(C)C", "relative_enthalpy_kcal_per_mol": 0.0}
{"isomer": "C/C=C\\C=C\\N(C)C", "relative_enthalpy_kcal_per_mol": 0.7}
{"isomer": "C/C=C/C=C\\N(C)C", "relative_enthalpy_kcal_per_mol": 4.5}
{"isomer": "C/C=C\\C=C/N(C)C", "relative_enthalpy_kcal_per_mol": 5.7}

### C7H10OS2 (±0.2 kcal/mol)

{"isomer": "C[S@@](=O)/C=C/C=C/C=C/S", "relative_enthalpy_kcal_per_mol": 0.0}
{"isomer": "C[S@@](=O)/C=C/C=C/C=C\\S", "relative_enthalpy_kcal_per_mol": 0.3}
{"isomer": "C[S@@](=O)/C=C/C=C\\C=C/S", "relative_enthalpy_kcal_per_mol": 1.4}
{"isomer": "C[S@@](=O)\\C=C/C=C/C=C/S", "relative_enthalpy_kcal_per_mol": 2.4}

### C9H17NOS (±0.2 kcal/mol)

{"isomer": "CC(C)O[C@@H]1C[C@H]2CS[C@@]2(N)C1", "relative_enthalpy_kcal_per_mol": 0.0}
{"isomer": "CC(C)O[C@@H]1C[C@@H]2CS[C@]2(N)C1", "relative_enthalpy_kcal_per_mol": 1.2}
{"isomer": "CC(C)O[C@@H]1C[C@H]2CS[C@]2(N)C1", "relative_enthalpy_kcal_per_mol": 20.8}
{"isomer": "CC(C)O[C@@H]1C[C@@H]2CS[C@@]2(N)C1", "relative_enthalpy_kcal_per_mol": 21.3}

### C14H17FS (±0.3 kcal/mol)

{"isomer": "C=C[C@@H](S/C=C/C(C)C)c1ccc(F)cc1", "relative_enthalpy_kcal_per_mol": 0.0}
{"isomer": "C=C[C@@H](S/C=C\\C(C)C)c1ccc(F)cc1", "relative_enthalpy_kcal_per_mol": 0.1}

### C12H21N7O2Si (±0.3 kcal/mol)

{"isomer": "C[C@@H](c1nc[nH]n1)[C@H](N(C)CC(=O)O)[Si](C)(C)c1nnc[nH]1", "relative_enthalpy_kcal_per_mol": 0.0}
{"isomer": "C[C@@H](c1nc[nH]n1)[C@@H](N(C)CC(=O)O)[Si](C)(C)c1nnc[nH]1", "relative_enthalpy_kcal_per_mol": 1.2}

### C12H13N5O4S (±0.3 kcal/mol)

{"isomer": "COc1c(S(C)(=O)=O)nnn1C(=O)C/N=C/c1ccccn1", "relative_enthalpy_kcal_per_mol": 0.0}
{"isomer": "COc1c(S(C)(=O)=O)nnn1C(=O)C/N=C\\c1ccccn1", "relative_enthalpy_kcal_per_mol": 3.8}

### C12H22B2O8S (±0.3 kcal/mol)

{"isomer": "O=C(O)OB(OCCC[C@@H]1CO1)[C@H]1C[C@@H](B(O)OCCO)CS1", "relative_enthalpy_kcal_per_mol": 0.0}
{"isomer": "O=C(O)OB(OCCC[C@@H]1CO1)[C@@H]1C[C@H](B(O)OCCO)CS1", "relative_enthalpy_kcal_per_mol": 3.1}
{"isomer": "O=C(O)OB(OCCC[C@@H]1CO1)[C@H]1C[C@H](B(O)OCCO)CS1", "relative_enthalpy_kcal_per_mol": 3.4}
{"isomer": "O=C(O)OB(OCCC[C@@H]1CO1)[C@@H]1C[C@@H](B(O)OCCO)CS1", "relative_enthalpy_kcal_per_mol": 4.4}

### C9H6N2 (±0.5 kcal/mol)

{"isomer": "N#Cc1cccc2cc[nH]c12", "relative_enthalpy_kcal_per_mol": 0.0}
{"isomer": "N#Cc1ccc2cc[nH]c2c1", "relative_enthalpy_kcal_per_mol": 0.8}
{"isomer": "N#Cc1cc2ccccc2[nH]1", "relative_enthalpy_kcal_per_mol": 2.7}
{"isomer": "N#Cc1ccc2c[nH]cc2c1", "relative_enthalpy_kcal_per_mol": 9.3}
{"isomer": "N#CCc1ccc(C#N)cc1", "relative_enthalpy_kcal_per_mol": 11.8}
{"isomer": "C#Cc1ccc2nc[nH]c2c1", "relative_enthalpy_kcal_per_mol": 31.8}
{"isomer": "C#Cc1nc2ccccc2[nH]1", "relative_enthalpy_kcal_per_mol": 32.9}
{"isomer": "C#Cc1cccc2cn[nH]c12", "relative_enthalpy_kcal_per_mol": 45.6}
{"isomer": "C#Cc1ccc2n[nH]cc2c1", "relative_enthalpy_kcal_per_mol": 51.1}
{"isomer": "C#CCc1cccnc1C#N", "relative_enthalpy_kcal_per_mol": 52.7}
{"isomer": "C#Cc1nccc(C#CC)n1", "relative_enthalpy_kcal_per_mol": 83.2}
{"isomer": "C#CCc1nccc(C#C)n1", "relative_enthalpy_kcal_per_mol": 85.9}